# Geometry, calculated (gas phase, Å, at the energy minimum)

20
C8H10N2
N 1.06 3.03 -2.36
C -0.66 -2.30 1.86
H -1.32 0.62 -0.57
H 1.92 0.67 1.00
H -0.47 -3.11 2.55
H -3.19 -0.84 0.14
N 0.90 1.66 -0.50
C 0.15 -0.42 0.57
C 1.32 0.42 0.12
H 1.38 -1.65 1.83
C 0.38 -1.48 1.45
C -1.95 -2.08 1.39
C -2.19 -1.03 0.51
H 0.37 3.63 -1.95
C 1.30 1.86 -1.69
H 1.90 1.14 -2.25
H 1.95 -0.17 -0.55
H 1.05 2.99 -3.37
H -2.77 -2.71 1.71
C -1.14 -0.20 0.10
SMILES: N/C=N/Cc1ccccc1

20
C8H10N2
C -0.84 1.48 -0.59
H 0.95 -2.73 -1.55
H -0.86 0.36 1.67
H -0.73 2.02 -1.53
H -0.84 -1.02 -1.65
C 0.08 -0.82 -1.13
H 1.56 1.63 0.69
H -2.24 -0.22 2.45
C 2.26 -1.51 -0.37
N -2.20 0.95 -0.55
H -0.69 2.20 0.22
C 1.09 -1.77 -1.06
N -1.86 0.39 1.74
H 3.34 -0.07 0.80
H 3.04 -2.26 -0.32
C 1.42 0.67 0.19
H -3.60 0.10 0.65
C 2.43 -0.28 0.26
C -2.58 0.46 0.57
C 0.24 0.42 -0.50
SMILES: N/C=N\Cc1ccccc1

16
C4H8N2O2
C 0.42 -0.86 -0.56
H 0.89 -1.55 -1.25
H 0.11 -1.29 1.48
H -1.07 1.29 0.14
H -0.89 -3.35 1.16
N -0.52 -2.90 0.33
O 0.03 3.71 0.41
O 1.22 2.86 -1.27
H -1.16 -3.11 -0.42
C 0.02 1.34 0.16
H -1.36 -0.93 0.61
H 0.32 1.17 1.20
C 0.41 2.76 -0.21
H 1.37 1.94 -1.57
N 0.62 0.39 -0.75
C -0.40 -1.47 0.54
SMILES: NC/C=N\CC(=O)O

18
C5H10N2O
H 3.04 0.03 1.82
H 1.27 2.07 0.27
C -0.91 -0.95 -0.27
H -1.43 -1.68 -2.19
H -2.64 -1.94 -0.97
H -0.35 -1.83 0.08
N -2.66 -0.04 -1.82
H -0.06 0.85 2.07
O 2.39 0.33 -0.18
C 2.87 0.80 1.09
C -1.93 -1.20 -1.34
H 0.71 -0.67 1.55
H -3.10 0.42 -1.04
H -1.99 0.64 -2.17
C 0.35 0.31 1.21
C 1.51 1.08 0.65
H 3.62 1.58 1.03
N -0.69 0.20 0.21
SMILES: NC/C=N/C[C@H]1CO1

18
C5H10N2O
H -0.80 1.17 -1.54
H 1.44 2.46 1.65
N -1.17 0.41 -2.11
H 0.67 -1.36 2.20
C 0.38 -1.13 -0.97
C 0.20 -0.84 1.36
H -1.43 -1.64 -1.94
C 0.20 0.63 1.67
C -1.05 -0.82 -1.34
H 1.03 -1.32 -1.83
C 1.19 1.55 1.11
H -0.84 -1.18 1.31
H 1.93 1.16 0.42
O -0.16 1.52 0.61
H -1.69 -0.74 -0.46
H -0.25 0.89 2.63
H -0.61 0.36 -2.95
N 0.96 -1.14 0.17
SMILES: NC/C=N\C[C@H]1CO1

19
C5H10N2O2
O -0.31 -2.02 1.16
H 1.18 -0.10 2.88
H -1.92 -1.81 2.74
O -1.39 -1.01 2.84
H -0.03 0.97 2.20
C 0.54 0.07 2.01
H -1.22 -0.58 -2.60
N -1.16 1.49 -2.46
C 0.40 -0.12 -1.32
H 0.91 -1.09 -1.35
H 1.88 -0.73 0.52
C 1.38 0.22 0.75
H -0.47 2.23 -2.38
N 0.53 0.67 -0.34
H 0.13 0.16 -3.40
C -0.40 -1.10 1.92
H -1.69 1.55 -1.60
H 2.13 0.98 0.93
C -0.48 0.21 -2.50
SMILES: NC/C=N/CCC(=O)O